## Reaction enthalpies from bond strengths, calculated (isolated molecules, 298.15 K, bond dissociation enthalpies in kJ/mol, ±2 kJ/mol)

C=C(CN)COC=CC1CCC1 + hydrogen sulfide (S) -> C=C(S)CN + COC=CC1CCC1; broken C-C in C=C(CN)COC=CC1CCC1 404.7, S-H in hydrogen sulfide (S) 380.5; formed C-S in C=C(S)CN 359.0, C-H in COC=CC1CCC1 410.8; ΔH 785.2 - 769.8 = 15.4 kJ/mol

C=C(CN)COC=C[N+](=O)[O-] + hydrogen bromide (Br) -> C=C(Br)CN + COC=C[N+](=O)[O-]; broken C-C in C=C(CN)COC=C[N+](=O)[O-] 414.7, Br-H in hydrogen bromide (Br) 364.7; formed C-Br in C=C(Br)CN 333.0, C-H in COC=C[N+](=O)[O-] 418.4; ΔH 779.4 - 751.4 = 28.0 kJ/mol